# Isomers, calculated (isolated molecules, 298.15 K)

## C15H21ClN2O3S (±1.3 kJ/mol)

isomer: ΔH relative to the lowest isomer listed (kJ/mol)
O=S(=O)(Nc1ccncc1)[C@H]1CCC[C@@]2(Cl)[C@H](CO)CC[C@H]12: 0.0
O=S(=O)(Nc1ccncc1)[C@H]1CCC[C@@]2(Cl)[C@H](CO)CC[C@@H]12: 4.8
O=S(=O)(Nc1ccncc1)[C@H]1CCC[C@]2(Cl)[C@@H](CO)CC[C@H]12: 15.3
O=S(=O)(Nc1ccncc1)[C@H]1CCC[C@]2(Cl)[C@@H](CO)CC[C@@H]12: 30.8

## C12H13ClOS (±3 kJ/mol)

C=CCCC(=O)SCc1ccc(Cl)cc1: 0.0
C=CC(=O)c1c(Cl)ccc(CC)c1SC: 31.5
C[S@](=O)/C(=C/c1ccc(Cl)cc1)C1CC1: 159.2

## C5H10O2S (±0.8 kJ/mol)

CS[C@H]1O[C@@H]1CCO: 0.0
CS[C@H]1O[C@H]1CCO: 3.9

## C13H25NOS (±3 kJ/mol)

COCC(C)(C)[C@H]1CC[C@H]2S[C@H](N)C[C@H]2C1: 0.0
CC(=O)N([C@H]1CCCCCSC1)C(C)(C)C: 5.2
OCCN1CCC[C@H]1CC[C@@H]1CCCSC1: 20.1
CC[C@]1(C)C[C@@H]2CCCO[C@H]2NCC[C@H]1S: 46.8
CO[C@H]1C[C@H]2CCC[C@H](CN)C[C@@H](SC)[C@@H]21: 118.4
ON[C@H]1CCCC[C@@H]2CCSCCC[C@@H]2C1: 173.9